Calculated geometry and vibrations (gas phase, Å, at the energy minimum)

C[C@@H](N(N)[C@@]1(P(C)C)CCNC[C@H](C(F)(F)F)C1)C(C)(C)C, C15H31F3N3P:

53
C15H31F3N3P
C -0.1195 -1.3150 -2.3128
C -0.8208 -0.8983 -1.0178
N -0.6442 0.5366 -0.6927
N -0.6146 1.2857 -1.9004
C 0.3865 0.9182 0.3125
P 0.2554 2.8185 0.4121
C -1.5161 3.0447 0.8451
C 0.9773 3.1966 2.0600
C 0.0226 0.2612 1.6559
C 1.1627 -0.0812 2.6094
N 1.8408 -1.3164 2.2223
C 2.9490 -1.1161 1.3074
C 2.4567 -0.7155 -0.0823
C 3.6247 -0.7891 -1.0448
F 3.2659 -0.5086 -2.3057
F 4.5993 0.0743 -0.7195
F 4.1762 -2.0102 -1.0676
C 1.8532 0.6972 -0.1345
C -2.3254 -1.2815 -1.0087
C -3.1522 -0.4059 -1.9484
C -2.4781 -2.7465 -1.4241
C -2.8858 -1.1280 0.4043
H 0.8634 -0.8574 -2.3991
H 0.0187 -2.3952 -2.3349
H -0.6906 -1.0213 -3.1896
H -0.3674 -1.4684 -0.2049
H -1.0430 2.1870 -1.7397
H 0.3365 1.4619 -2.2136
H -1.7927 2.5587 1.7813
H -1.7001 4.1146 0.9441
H -2.1566 2.6545 0.0561
H 2.0507 3.0119 2.0681
H 0.5074 2.6521 2.8794
H 0.8304 4.2641 2.2266
H -0.6935 0.8983 2.1768
H -0.5014 -0.6736 1.4806
H 1.8726 0.7487 2.7104
H 0.7246 -0.2445 3.5945
H 2.1906 -1.7761 3.0504
H 3.4957 -2.0549 1.2354
H 3.6486 -0.3445 1.6616
H 1.7456 -1.4656 -0.4255
H 1.9396 1.0831 -1.1519
H 2.5016 1.3463 0.4625
H -2.7742 -0.4241 -2.9691
H -3.1565 0.6293 -1.6116
H -4.1831 -0.7651 -1.9606
H -2.2415 -2.8964 -2.4766
H -1.8286 -3.3948 -0.8315
H -3.5076 -3.0694 -1.2649
H -3.9526 -1.3574 0.4081
H -2.7530 -0.1095 0.7678
H -2.3967 -1.8136 1.0997

Vibrational wavenumbers, cm⁻¹: 43, 49, 51, 67, 84, 92, 106, 132, 144, 151, 173, 201, 218, 231, 236, 245, 249, 251, 268, 273, 282, 294, 299, 303, 308, 314, 318, 344, 349, 359, 372, 379, 396, 404, 410, 437, 454, 479, 495, 501, 546, 563, 575, 630, 654, 693, 722, 725, 744, 760, 786, 819, 832, 863, 872, 895, 901, 910, 917, 917, 943, 950, 952, 958, 963, 993, 1008, 1010, 1034, 1052, 1066, 1090, 1094, 1105, 1128, 1141, 1154, 1184, 1201, 1208, 1232, 1242, 1253, 1262, 1268, 1286, 1291, 1301, 1308, 1320, 1331, 1342, 1350, 1353, 1368, 1378, 1383, 1392, 1394, 1400, 1412, 1413, 1427, 1443, 1457, 1470, 1472, 1479, 1481, 1483, 1488, 1491, 1493, 1500, 1504, 1507, 1509, 1514, 1516, 1520, 1529, 1674, 2955, 2993, 3019, 3023, 3026, 3028, 3031, 3033, 3054, 3059, 3063, 3075, 3080, 3089, 3095, 3099, 3105, 3111, 3111, 3112, 3113, 3115, 3124, 3127, 3132, 3133, 3138, 3147, 3436, 3549, 3557
Zero-point energy: 12.602 eV
Entropy at 298.15 K (vibrations below 60 cm^-1 counted as 60): 681.6 J/(mol K)
Rotational constants (GHz): 0.302, 0.217, 0.171

C[C@@H](N(N)[C@]1(P(C)C)CCNC[C@@H](C(F)(F)F)C1)C(C)(C)C, C15H31F3N3P:

53
C15H31F3N3P
C -2.8052 0.3784 0.9453
C -1.4012 0.9203 0.6538
N -0.6415 0.1088 -0.3244
N -1.5438 -0.3366 -1.3347
C 0.2392 -0.9776 0.1965
P -0.7981 -2.3733 0.9819
C -0.8851 -1.9022 2.7588
C 0.4155 -3.7457 1.1491
C 1.2895 -0.4391 1.1748
C 2.4376 0.4081 0.6145
N 3.4016 -0.3203 -0.1955
C 3.0999 -0.3892 -1.6102
C 1.6194 -0.6572 -1.9650
C 1.5453 -1.1513 -3.3871
F 0.2783 -1.2418 -3.8320
F 2.1897 -0.3361 -4.2312
F 2.0858 -2.3710 -3.5297
C 0.9362 -1.6449 -1.0138
C -1.4292 2.4194 0.2490
C -2.0827 2.6641 -1.1101
C -2.1959 3.2023 1.3185
C -0.0043 2.9636 0.1926
H -3.5059 0.6521 0.1608
H -2.8086 -0.7078 1.0148
H -3.1729 0.7715 1.8921
H -0.8369 0.8926 1.5865
H -1.0429 -0.4221 -2.2072
H -1.9140 -1.2557 -1.0971
H 0.0969 -1.8091 3.2224
H -1.4331 -0.9713 2.8889
H -1.4384 -2.6862 3.2764
H -0.0326 -4.4866 1.8118
H 0.5948 -4.2260 0.1898
H 1.3676 -3.4334 1.5824
H 0.8085 0.1242 1.9732
H 1.7518 -1.3002 1.6686
H 2.9615 0.8446 1.4681
H 2.0592 1.2404 0.0255
H 3.5552 -1.2434 0.1844
H 3.3985 0.5476 -2.0815
H 3.7228 -1.1738 -2.0408
H 1.0670 0.2846 -1.9442
H 0.2041 -2.2394 -1.5630
H 1.6785 -2.3500 -0.6398
H -2.1138 3.7385 -1.3025
H -1.5183 2.1887 -1.9089
H -3.1024 2.2854 -1.1520
H -2.0987 4.2724 1.1318
H -1.8010 2.9999 2.3171
H -3.2576 2.9608 1.3160
H -0.0213 4.0381 0.0046
H 0.5543 2.4893 -0.6121
H 0.5265 2.7957 1.1326

Vibrational wavenumbers, cm⁻¹: 36, 49, 56, 68, 95, 111, 118, 125, 142, 159, 187, 204, 214, 221, 231, 233, 238, 252, 255, 260, 271, 279, 288, 302, 309, 318, 330, 343, 358, 381, 388, 394, 404, 411, 426, 439, 474, 482, 520, 522, 546, 572, 579, 600, 672, 692, 713, 723, 732, 750, 810, 831, 839, 851, 866, 876, 888, 903, 928, 934, 948, 951, 954, 961, 967, 978, 994, 1001, 1030, 1050, 1067, 1083, 1094, 1110, 1123, 1139, 1145, 1161, 1198, 1211, 1230, 1237, 1247, 1262, 1284, 1293, 1300, 1310, 1318, 1328, 1330, 1341, 1349, 1354, 1372, 1374, 1387, 1391, 1394, 1402, 1405, 1411, 1429, 1433, 1466, 1469, 1477, 1480, 1483, 1485, 1488, 1493, 1501, 1502, 1504, 1504, 1509, 1512, 1516, 1521, 1529, 1682, 3019, 3020, 3024, 3024, 3034, 3035, 3035, 3049, 3052, 3052, 3062, 3068, 3091, 3096, 3098, 3101, 3102, 3105, 3107, 3114, 3114, 3120, 3124, 3131, 3134, 3135, 3139, 3144, 3410, 3543, 3582
Zero-point energy: 12.617 eV
Entropy at 298.15 K (vibrations below 60 cm^-1 counted as 60): 677.8 J/(mol K)
Rotational constants (GHz): 0.315, 0.209, 0.173

C[C@@H](N(N)[C@]1(P(C)C)CCNC[C@H](C(F)(F)F)C1)C(C)(C)C, C15H31F3N3P:

53
C15H31F3N3P
C -2.6925 0.4280 -1.5112
C -1.9231 0.4543 -0.1865
N -0.4904 0.8125 -0.3334
N -0.3751 1.7686 -1.3861
C 0.5034 -0.3072 -0.4279
P 0.1713 -1.3412 -1.9917
C -1.0422 -2.6090 -1.4359
C 1.6211 -2.4654 -2.1165
C 0.4769 -1.1313 0.8623
C 1.0964 -0.4633 2.1021
N 2.5077 -0.7304 2.3272
C 3.4107 -0.0993 1.3904
C 3.1269 -0.3595 -0.1026
C 4.3279 0.0846 -0.9099
F 5.4452 -0.5503 -0.5314
F 4.1809 -0.1563 -2.2225
F 4.5586 1.3992 -0.7810
C 1.8794 0.3797 -0.6118
C -2.6179 1.3479 0.8760
C -4.0916 0.9468 0.9816
C -2.5267 2.8359 0.5447
C -1.9695 1.1193 2.2389
H -3.6164 -0.1372 -1.3970
H -2.9391 1.4317 -1.8471
H -2.1118 -0.0458 -2.3007
H -1.9536 -0.5540 0.2276
H 0.4130 2.3680 -1.1903
H -0.2025 1.3010 -2.2748
H -2.0257 -2.1755 -1.2729
H -1.1318 -3.3368 -2.2430
H -0.7238 -3.1349 -0.5354
H 1.8275 -3.0148 -1.1961
H 1.3802 -3.1919 -2.8933
H 2.5109 -1.9284 -2.4351
H -0.5487 -1.4137 1.0905
H 1.0055 -2.0749 0.6930
H 0.5551 -0.8003 2.9863
H 0.9665 0.6175 2.0486
H 2.6717 -1.7285 2.3521
H 3.3782 0.9797 1.5586
H 4.4194 -0.4327 1.6291
H 3.0569 -1.4341 -0.2671
H 1.8341 1.3310 -0.0763
H 2.0138 0.6260 -1.6662
H -4.6522 1.2081 0.0856
H -4.1974 -0.1276 1.1511
H -4.5525 1.4636 1.8241
H -2.9680 3.0689 -0.4229
H -3.0611 3.4068 1.3066
H -1.4911 3.1690 0.5299
H -2.0099 0.0659 2.5275
H -2.4941 1.6942 3.0035
H -0.9301 1.4363 2.2296

Vibrational wavenumbers, cm⁻¹: 37, 49, 58, 71, 89, 106, 119, 140, 150, 163, 190, 206, 211, 224, 229, 233, 251, 258, 270, 275, 278, 289, 300, 301, 306, 322, 330, 340, 358, 364, 377, 385, 396, 408, 422, 434, 465, 487, 515, 531, 546, 571, 586, 601, 661, 695, 712, 721, 748, 752, 771, 830, 837, 866, 873, 888, 903, 908, 917, 924, 949, 951, 957, 964, 970, 982, 1002, 1021, 1035, 1053, 1067, 1075, 1092, 1104, 1116, 1138, 1142, 1170, 1196, 1207, 1222, 1236, 1245, 1263, 1277, 1290, 1295, 1308, 1318, 1319, 1332, 1340, 1352, 1355, 1360, 1373, 1381, 1388, 1393, 1397, 1401, 1411, 1428, 1431, 1469, 1474, 1482, 1483, 1486, 1488, 1490, 1492, 1493, 1497, 1503, 1506, 1511, 1514, 1516, 1520, 1530, 1670, 3020, 3023, 3024, 3025, 3031, 3034, 3035, 3039, 3051, 3052, 3070, 3081, 3088, 3094, 3099, 3102, 3103, 3106, 3109, 3112, 3113, 3114, 3122, 3131, 3143, 3144, 3147, 3149, 3408, 3521, 3574
Zero-point energy: 12.618 eV
Entropy at 298.15 K (vibrations below 60 cm^-1 counted as 60): 675.8 J/(mol K)
Rotational constants (GHz): 0.417, 0.167, 0.152

C[C@@H](N(O)CO)[C@@]1(CO)CSCN[C@@H]1B(O)O, C8H19BN2O5S:

36
C8H19BN2O5S
C -1.7986 -1.0655 -1.5769
C -0.9230 0.0218 -0.9783
N -1.4684 0.6695 0.2691
O -2.0948 1.8813 -0.1280
C -2.5006 -0.1116 0.9934
O -2.8130 0.4921 2.2011
C 0.5515 -0.3581 -0.7240
C 0.7560 -1.7668 -0.1780
O 0.0485 -1.9848 1.0485
C 1.3296 -0.3003 -2.0508
S 3.1196 -0.5156 -1.8235
C 3.3468 0.7648 -0.5195
N 2.4396 0.7130 0.5908
C 1.0464 0.7917 0.1856
B -0.0363 1.1025 1.3323
O -0.2473 2.4875 1.5798
O -0.1143 0.3235 2.5143
H -2.7931 -0.6845 -1.8019
H -1.8940 -1.9339 -0.9286
H -1.3547 -1.3936 -2.5166
H -0.9016 0.8575 -1.6765
H -1.6469 2.5208 0.4629
H -2.0947 -1.1130 1.1201
H -3.4037 -0.1306 0.3883
H -2.0103 0.4227 2.7390
H 1.8208 -1.9360 -0.0275
H 0.4093 -2.4851 -0.9270
H 0.2347 -2.8796 1.3389
H 1.1456 0.6654 -2.5257
H 1.0250 -1.0835 -2.7478
H 4.3757 0.6495 -0.1860
H 3.2399 1.7366 -1.0014
H 2.6200 -0.0770 1.1949
H 0.9852 1.6856 -0.4532
H -0.5066 2.6263 2.4922
H 0.1078 -0.5926 2.3199

Vibrational wavenumbers, cm⁻¹: 56, 93, 121, 147, 158, 180, 204, 220, 238, 245, 260, 268, 279, 292, 299, 317, 335, 335, 351, 363, 383, 406, 417, 441, 477, 514, 552, 566, 610, 614, 622, 653, 665, 696, 720, 757, 773, 782, 810, 868, 884, 918, 946, 963, 1004, 1019, 1025, 1057, 1068, 1082, 1085, 1096, 1118, 1144, 1150, 1157, 1184, 1192, 1203, 1231, 1264, 1274, 1277, 1307, 1315, 1317, 1324, 1342, 1377, 1386, 1392, 1414, 1434, 1456, 1471, 1476, 1481, 1491, 1503, 1510, 1522, 1526, 1533, 2966, 3022, 3030, 3049, 3054, 3080, 3083, 3086, 3099, 3122, 3126, 3135, 3150, 3498, 3544, 3672, 3781, 3845, 3866
Zero-point energy: 8.258 eV
Entropy at 298.15 K (vibrations below 60 cm^-1 counted as 60): 532.0 J/(mol K)
Rotational constants (GHz): 0.714, 0.346, 0.309

C[C@@H](N(O)CO)[C@@]1(CO)CSCN[C@H]1B(O)O, C8H19BN2O5S:

36
C8H19BN2O5S
C 1.4821 1.5850 -0.6511
C 0.0077 1.1850 -0.5767
N -0.5053 0.5591 -1.8003
O 0.4195 -0.4460 -2.2495
C -0.7313 1.4329 -2.9223
O 0.4133 2.0532 -3.4705
C -0.3481 0.3569 0.6932
C -0.4122 1.3677 1.8591
O -1.5424 2.2217 1.7786
C -1.7191 -0.3011 0.5000
S -2.3513 -1.0463 2.0242
C -0.9341 -2.1371 2.2814
N 0.3082 -1.3849 2.3346
C 0.7124 -0.7039 1.0693
B 1.1580 -1.8077 0.0107
O 0.2564 -2.6954 -0.5269
O 2.4740 -2.0648 -0.2564
H 1.8306 1.9701 0.3052
H 2.1011 0.7337 -0.9287
H 1.6218 2.3570 -1.4016
H -0.5999 2.0895 -0.4833
H -0.0767 -1.2618 -2.1302
H -1.2382 0.8400 -3.6844
H -1.3877 2.2312 -2.5841
H 0.9789 1.3481 -3.7960
H -0.3966 0.8321 2.8041
H 0.4636 2.0143 1.8220
H -2.2664 1.7617 2.2106
H -2.4511 0.4413 0.1876
H -1.6781 -1.0693 -0.2674
H -0.9619 -2.8937 1.4937
H -1.0871 -2.6197 3.2447
H 1.0542 -1.9925 2.6498
H 1.6128 -0.1425 1.3456
H 0.7178 -3.3930 -1.0022
H 3.0749 -1.4208 0.1173

Vibrational wavenumbers, cm⁻¹: 39, 66, 76, 87, 97, 129, 140, 162, 179, 204, 221, 239, 246, 271, 290, 300, 329, 336, 342, 350, 366, 405, 420, 425, 461, 487, 505, 527, 532, 601, 609, 652, 663, 694, 712, 756, 770, 797, 811, 829, 882, 902, 931, 940, 994, 1006, 1015, 1026, 1045, 1055, 1069, 1078, 1092, 1128, 1131, 1152, 1175, 1181, 1236, 1241, 1250, 1285, 1298, 1309, 1330, 1346, 1353, 1370, 1386, 1394, 1404, 1407, 1411, 1416, 1422, 1427, 1461, 1470, 1491, 1497, 1502, 1513, 1529, 3000, 3030, 3046, 3053, 3058, 3075, 3083, 3110, 3129, 3132, 3136, 3140, 3156, 3513, 3789, 3815, 3821, 3827, 3890
Zero-point energy: 8.213 eV
Entropy at 298.15 K (vibrations below 60 cm^-1 counted as 60): 567.1 J/(mol K)
Rotational constants (GHz): 0.559, 0.368, 0.289

C[C@@](N)(C#N)n1nnc(NC(=O)n2ncnn2)n1, C6H7N11O:

25
C6H7N11O
C -3.5863 -0.4865 2.0771
C -2.6636 -1.0435 1.0057
N -2.1728 -2.3326 1.3717
C -3.3873 -1.1605 -0.2813
N -3.9705 -1.2293 -1.2761
N -1.5560 -0.0723 0.7697
N -1.5949 1.2021 1.0922
N -0.4778 1.7262 0.6497
C 0.1811 0.7099 0.0540
N 1.4071 0.9355 -0.5352
C 2.2190 -0.0417 -1.0225
O 2.0467 -1.2200 -1.0276
N 3.4166 0.5504 -1.5788
N 3.6541 1.8629 -1.5927
C 4.8298 1.9035 -2.1848
N 5.2900 0.6703 -2.5174
N 4.3838 -0.1772 -2.1269
N -0.4655 -0.4414 0.1008
H -3.0349 -0.3920 3.0106
H -4.4055 -1.1872 2.2053
H -3.9694 0.4881 1.7946
H -1.5011 -2.6742 0.6963
H -1.7314 -2.2968 2.2807
H 1.7251 1.8921 -0.5832
H 5.3637 2.8142 -2.3818

Vibrational wavenumbers, cm⁻¹: 21, 28, 47, 64, 67, 90, 150, 174, 181, 204, 223, 256, 312, 332, 346, 366, 388, 435, 452, 493, 522, 594, 597, 639, 676, 703, 712, 745, 762, 793, 824, 862, 906, 911, 994, 1003, 1028, 1032, 1063, 1103, 1135, 1146, 1177, 1208, 1237, 1251, 1280, 1301, 1321, 1337, 1346, 1371, 1405, 1426, 1494, 1498, 1499, 1563, 1623, 1674, 1866, 2300, 3070, 3158, 3182, 3297, 3513, 3588, 3605
Zero-point energy: 4.710 eV
Entropy at 298.15 K (vibrations below 60 cm^-1 counted as 60): 534.9 J/(mol K)
Rotational constants (GHz): 1.269, 0.183, 0.173